# Computed geometry (isolated molecules, Å, at the energy minimum)

## NCCSSCC=O, C4H9NOS2

17
NCCSSCC=O
N -0.297 -1.586 -1.385
C -1.250 -0.915 -0.516
C -1.584 0.461 -1.051
S -0.178 1.604 -1.200
S 0.191 2.201 0.712
C 1.693 1.281 1.176
C 1.377 -0.149 1.489
O 1.814 -1.084 0.862
H 0.606 -1.132 -1.310
H -0.153 -2.535 -1.068
H -2.173 -1.496 -0.503
H -0.920 -0.823 0.527
H -2.348 0.950 -0.450
H -1.941 0.381 -2.079
H 2.436 1.354 0.387
H 2.047 1.788 2.077
H 0.680 -0.302 2.331

Rotational constants (GHz): 1.557, 1.354, 0.838

## C=C=CCCO, C5H8O

14
C=C=CCCO
C 1.762 -1.112 2.142
C 0.865 -0.965 1.202
C -0.018 -0.816 0.249
C 0.180 0.090 -0.935
C -0.886 1.164 -1.017
O -2.140 0.515 -1.190
H 1.767 -0.473 3.014
H 2.520 -1.880 2.073
H -0.958 -1.352 0.309
H 0.141 -0.496 -1.855
H 1.160 0.564 -0.880
H -0.883 1.759 -0.099
H -0.677 1.826 -1.861
H -2.833 1.175 -1.153

Rotational constants (GHz): 11.695, 1.530, 1.477

## C(=C/[C@@H]1OCO[C@H]2CCCCC[C@H]12)/c1ccc2c(n1)CCOCC2, C20H27NO3

51
C(=C/[C@@H]1OCO[C@H]2CCCCC[C@H]12)/c1ccc2c(n1)CCOCC2
C 0.605 2.362 -1.907
C -0.702 2.096 -2.045
C -1.435 0.840 -1.698
O -2.667 0.879 -2.426
C -3.262 -0.395 -2.442
O -2.971 -1.134 -1.287
C -2.970 -0.305 -0.126
C -2.864 -1.234 1.068
C -3.115 -0.569 2.419
C -2.332 0.714 2.705
C -2.782 1.897 1.842
C -2.099 2.013 0.474
C -1.791 0.681 -0.207
C 1.655 1.490 -1.376
C 2.977 1.942 -1.349
C 3.955 1.105 -0.843
C 3.625 -0.163 -0.368
C 2.273 -0.535 -0.435
N 1.326 0.275 -0.919
C 1.758 -1.870 0.046
C 2.507 -2.467 1.226
O 3.679 -3.182 0.879
C 4.500 -2.547 -0.083
C 4.716 -1.060 0.165
H 0.948 3.340 -2.223
H -1.333 2.875 -2.457
H -0.850 -0.026 -2.009
H -2.889 -0.994 -3.276
H -4.337 -0.221 -2.541
H -3.918 0.249 -0.094
H -3.581 -2.046 0.932
H -1.868 -1.684 1.048
H -2.899 -1.302 3.198
H -4.180 -0.335 2.506
H -1.258 0.543 2.587
H -2.488 0.968 3.754
H -2.610 2.829 2.383
H -3.865 1.826 1.711
H -1.159 2.556 0.588
H -2.729 2.615 -0.186
H -0.924 0.225 0.274
H 3.223 2.926 -1.721
H 4.987 1.430 -0.817
H 0.717 -1.714 0.331
H 1.743 -2.589 -0.777
H 1.876 -3.192 1.735
H 2.747 -1.674 1.945
H 4.092 -2.692 -1.089
H 5.451 -3.073 -0.032
H 4.864 -0.900 1.236
H 5.650 -0.771 -0.320

Rotational constants (GHz): 0.348, 0.155, 0.134

## C(=C\[C@@H]1OCO[C@@H]2CCCCC[C@@H]12)/c1ccc2c(n1)CCOCC2, C20H27NO3

51
C(=C\[C@@H]1OCO[C@@H]2CCCCC[C@@H]12)/c1ccc2c(n1)CCOCC2
C -1.093 1.080 0.704
C -0.217 0.108 0.974
C 0.733 0.140 2.125
O 0.442 1.259 2.939
C 1.318 1.294 4.026
O 2.636 1.493 3.627
C 3.140 0.414 2.836
C 4.528 0.885 2.427
C 5.500 -0.173 1.928
C 5.032 -0.956 0.709
C 3.825 -1.840 1.010
C 2.461 -1.163 0.881
C 2.201 0.148 1.651
C -2.017 1.047 -0.434
C -2.892 2.108 -0.649
C -3.759 2.054 -1.731
C -3.744 0.954 -2.577
C -2.828 -0.071 -2.283
N -1.993 -0.024 -1.247
C -2.762 -1.310 -3.131
C -4.073 -2.089 -3.207
O -5.009 -1.558 -4.125
C -5.616 -0.353 -3.713
C -4.683 0.856 -3.746
H -1.145 1.946 1.351
H -0.175 -0.755 0.322
H 0.591 -0.771 2.730
H 1.235 0.352 4.591
H 1.037 2.140 4.643
H 3.202 -0.481 3.473
H 4.401 1.662 1.669
H 4.955 1.373 3.304
H 5.709 -0.882 2.735
H 6.445 0.323 1.702
H 5.855 -1.582 0.363
H 4.797 -0.270 -0.111
H 3.941 -2.262 2.013
H 3.817 -2.692 0.328
H 1.713 -1.899 1.192
H 2.268 -0.976 -0.176
H 2.308 1.004 0.979
H -2.890 2.954 0.024
H -4.448 2.868 -1.919
H -1.993 -1.952 -2.704
H -2.462 -1.060 -4.152
H -4.525 -2.160 -2.210
H -3.870 -3.097 -3.562
H -6.434 -0.193 -4.414
H -6.040 -0.469 -2.708
H -5.298 1.757 -3.773
H -4.127 0.820 -4.686

Rotational constants (GHz): 0.525, 0.089, 0.080

## C=Cc1ccc(OC(C)=O)s1, C8H8O2S

19
C=Cc1ccc(OC(C)=O)s1
C -2.821 2.995 0.777
C -2.080 2.674 -0.288
C -1.136 1.576 -0.374
C -0.384 1.225 -1.461
C 0.456 0.093 -1.257
C 0.309 -0.388 0.011
O 0.879 -1.436 0.688
C 1.811 -2.239 0.094
C 2.259 -3.281 1.072
O 2.193 -2.109 -1.032
S -0.826 0.509 0.953
H -2.769 2.431 1.699
H -3.499 3.834 0.747
H -2.163 3.263 -1.194
H -0.432 1.767 -2.394
H 1.114 -0.331 -1.991
H 2.712 -2.798 1.936
H 2.975 -3.936 0.592
H 1.401 -3.850 1.423

Rotational constants (GHz): 3.170, 0.492, 0.427

## C#Cc1cc(/C=N\O)ccc1B(O)O, C9H8BNO3

22
C#Cc1cc(/C=N\O)ccc1B(O)O
C 2.834 -0.817 -1.730
C 1.862 -0.532 -1.069
C 0.696 -0.188 -0.306
C -0.491 0.003 -1.019
C -1.669 0.344 -0.349
C -2.975 0.567 -0.977
N -3.380 0.514 -2.192
O -2.374 0.181 -3.099
C -1.623 0.489 1.043
C -0.444 0.296 1.743
C 0.747 -0.048 1.095
B 2.039 -0.251 1.973
O 3.271 -0.566 1.497
O 1.889 -0.094 3.319
H 3.680 -1.068 -2.320
H -0.485 -0.116 -2.088
H -3.781 0.829 -0.300
H -2.851 0.182 -3.932
H -2.526 0.755 1.577
H -0.432 0.411 2.817
H 3.294 -0.659 0.539
H 2.719 -0.233 3.779

Rotational constants (GHz): 1.297, 0.413, 0.313